## Heats of reaction, calculated (isolated molecules, 298.15 K, ±3 kJ/mol)

| reaction | heat of reaction (kJ/mol) |
| --- | --- |
| NC(=O)c1cnnc2ccccc12 ⇌ N#Cc1cnnc2ccccc12 + O | 74 |
| N#Cc1c(Cl)nnc2ccccc12 + Cl ⇌ N#Cc1cnnc2ccccc12 + ClCl | 114 |
| N#Cc1c([N+](=O)[O-])nnc2ccccc12 + O ⇌ N#Cc1cnnc2ccccc12 + O[N+](=O)[O-] | 85 |
| N#Cc1cnnc2ccc(Cl)cc12 + Cl ⇌ N#Cc1cnnc2ccccc12 + ClCl | 118 |
| N#Cc1cnnc2c([N+](=O)[O-])cccc12 + O ⇌ N#Cc1cnnc2ccccc12 + O[N+](=O)[O-] | 85 |
| C#N + Cc1cnnc2ccccc12 ⇌ N#Cc1cnnc2ccccc12 + C | -21 |
| CN(C)COc1cc(N)cc(Cl)c1 + Cl ⇌ CN(C)COc1cccc(N)c1 + ClCl | 125 |
| CN(C)COc1cc(N)ccc1Cl + Cl ⇌ CN(C)COc1cccc(N)c1 + ClCl | 116 |
| CN(C)COc1cc(N)cc([N+](=O)[O-])c1 + O ⇌ CN(C)COc1cccc(N)c1 + O[N+](=O)[O-] | 132 |
| CN(C)C(Cl)Oc1cccc(N)c1 + Cl ⇌ CN(C)COc1cccc(N)c1 + ClCl | 138 |
| CN(C)COc1cccc(N)c1[N+](=O)[O-] + O ⇌ CN(C)COc1cccc(N)c1 + O[N+](=O)[O-] | 116 |
| CN(CCl)COc1cccc(N)c1 + Cl ⇌ CN(C)COc1cccc(N)c1 + ClCl | 131 |